Calculated torsional energies (isolated molecules, the rest relaxed at each angle, atoms numbered as in the SMILES, hydrogens last, ±0.4 kJ/mol)

**ClCCC1CC1**

{"cl1_c2_c3_c4_angle_degrees": 0, "torsional_energy_kj_per_mol": 24}
{"cl1_c2_c3_c4_angle_degrees": 60, "torsional_energy_kj_per_mol": 0}
{"cl1_c2_c3_c4_angle_degrees": 120, "torsional_energy_kj_per_mol": 15}
{"cl1_c2_c3_c4_angle_degrees": 180, "torsional_energy_kj_per_mol": 0}
{"cl1_c2_c3_c4_angle_degrees": 240, "torsional_energy_kj_per_mol": 15}
{"cl1_c2_c3_c4_angle_degrees": 300, "torsional_energy_kj_per_mol": 0}

**CC[C@@H]1COC(=O)[C@@H]1C(C)=O**

{"c6_c8_c9_c10_angle_degrees": 0, "torsional_energy_kj_per_mol": 9}
{"c6_c8_c9_c10_angle_degrees": 60, "torsional_energy_kj_per_mol": 8}
{"c6_c8_c9_c10_angle_degrees": 120, "torsional_energy_kj_per_mol": 3}
{"c6_c8_c9_c10_angle_degrees": 180, "torsional_energy_kj_per_mol": 21}
{"c6_c8_c9_c10_angle_degrees": 240, "torsional_energy_kj_per_mol": 38}
{"c6_c8_c9_c10_angle_degrees": 300, "torsional_energy_kj_per_mol": 14}

**CC(=O)O[C@@H]1CO1**

{"c1_c2_o4_c5_angle_degrees": 0, "torsional_energy_kj_per_mol": 28}
{"c1_c2_o4_c5_angle_degrees": 60, "torsional_energy_kj_per_mol": 44}
{"c1_c2_o4_c5_angle_degrees": 120, "torsional_energy_kj_per_mol": 34}
{"c1_c2_o4_c5_angle_degrees": 180, "torsional_energy_kj_per_mol": 0}
{"c1_c2_o4_c5_angle_degrees": 240, "torsional_energy_kj_per_mol": 34}
{"c1_c2_o4_c5_angle_degrees": 300, "torsional_energy_kj_per_mol": 45}

**CC(C)(C)c1ccn[nH]1**

{"c1_c2_c5_c6_angle_degrees": 0, "torsional_energy_kj_per_mol": 0}
{"c1_c2_c5_c6_angle_degrees": 60, "torsional_energy_kj_per_mol": 1}
{"c1_c2_c5_c6_angle_degrees": 120, "torsional_energy_kj_per_mol": 0}
{"c1_c2_c5_c6_angle_degrees": 180, "torsional_energy_kj_per_mol": 1}
{"c1_c2_c5_c6_angle_degrees": 240, "torsional_energy_kj_per_mol": 0}
{"c1_c2_c5_c6_angle_degrees": 300, "torsional_energy_kj_per_mol": 1}